**Computed geometry (gas phase, Å, at the energy minimum)**

29
C11H13ClO3S
H -1.340 -2.046 -0.784
O 1.125 0.907 -3.489
H 1.471 0.991 0.062
C -2.321 1.836 0.244
H 1.253 -2.469 3.402
C 0.966 0.615 -0.829
H -2.333 -3.181 1.186
H -2.756 0.849 0.386
H 1.394 3.389 -0.963
H 0.611 -1.176 -1.919
Cl -1.287 -3.673 3.776
H 2.169 -1.123 -1.100
C 0.522 -1.617 0.186
C -1.334 -2.773 1.231
C 1.133 3.065 -1.969
O -0.419 0.923 -0.768
C -0.829 1.721 0.251
C -0.595 -2.883 2.400
H 0.054 3.039 -2.110
C -0.769 -2.137 0.130
H 2.247 -1.343 1.436
H -2.656 2.209 -0.722
C 1.108 -0.889 -0.992
C 0.694 -2.371 2.483
H 1.591 3.712 -2.712
H -2.637 2.503 1.038
C 1.242 -1.741 1.374
O -0.081 2.244 1.032
S 1.776 1.418 -2.261

Structure: CC(=O)O[C@@H](Cc1ccc(Cl)cc1)[S@](C)=O